Computed isomers (gas phase, 298.15 K)

C12H9F3O2 (±3 kJ/mol)

isomer                                  relative enthalpy (kJ/mol)
C=C(/C=C/C(=O)O)c1ccc(C(F)(F)F)cc1      0.0
C=C(/C=C/c1ccc(C(F)(F)F)cc1)C(=O)O      1.5
O=C(O)C1=C[C@@H](c2ccc(C(F)(F)F)cc2)C1  48.6
O=C(O)C=C=CCc1ccc(C(F)(F)F)cc1          65.0
COC(=O)C#CCc1ccc(C(F)(F)F)cc1           133.1
CC(=O)OC#CCc1ccc(C(F)(F)F)cc1           156.2
C#C[C@@H](O)C(=O)Cc1ccc(C(F)(F)F)cc1    165.9
O=C=C(C[C@@H]1CO1)c1ccc(C(F)(F)F)cc1    169.2

C14H23N3O3 (±1.3 kJ/mol)

isomer                                         relative enthalpy (kJ/mol)
CC(C)[C@@]1(NC(=O)[C@@H]2CCCNC2)COCO[C@H]1C#N  0.0
CC(C)[C@@]1(NC(=O)[C@H]2CCCNC2)COCO[C@H]1C#N   0.3
CC(C)[C@@]1(NC(=O)[C@H]2CCCNC2)COCO[C@@H]1C#N  7.9

C5H10N4O (±1.9 kJ/mol)

isomer                  relative enthalpy (kJ/mol)
COc1ncn(CN)c1N          0.0
N[C@@H](CCO)c1c[nH]nn1  43.7
CCn1nnc(CCO)n1          46.4
CCCN(C)c1nnno1          140.0